# Bonds broken and formed, computed (isolated molecules, 298.15 K, bond dissociation enthalpies in kJ/mol, machine-learned potential, ±2 kJ/mol)

CS(=O)(=O)COC(=O)CCN + CCl -> CS(C)(=O)=O + NCCC(=O)OCCl
Broken: S-C in CS(=O)(=O)COC(=O)CCN 287, C-Cl in CCl 350
Formed: S-C in CS(C)(=O)=O 302, C-Cl in NCCC(=O)OCCl 345
ΔH = 637 - 647 = -10 kJ/mol

CS(=O)(=O)COC(=O)CCO + OO -> CS(=O)(=O)COC(=O)CC(O)O + O
Broken: C-H in CS(=O)(=O)COC(=O)CCO 408, O-O in OO 210
Formed: C-O in CS(=O)(=O)COC(=O)CC(O)O 426, H-O in O 496
ΔH = 618 - 922 = -304 kJ/mol

CS(=O)(=O)COC(=O)CF + C -> CS(C)(=O)=O + COC(=O)CF
Broken: S-C in CS(=O)(=O)COC(=O)CF 279, C-H in C 438
Formed: S-C in CS(C)(=O)=O 302, C-H in COC(=O)CF 418
ΔH = 717 - 720 = -3 kJ/mol

CS(=O)(=O)COC(=O)Cc1ccccc1 + C -> CCc1ccccc1 + CS(=O)(=O)COC=O
Broken: C-C in CS(=O)(=O)COC(=O)Cc1ccccc1 353, C-H in C 438
Formed: C-C in CCc1ccccc1 324, C-H in CS(=O)(=O)COC=O 417
ΔH = 791 - 741 = 50 kJ/mol